Calculated geometry and vibrations (gas phase, Å, at the energy minimum):

O=[N+]([O-])N1CCC(CO)CC1, C6H12N2O3:

Harmonic vibrations (cm^-1): 63, 89, 110, 161, 188, 223, 253, 347, 398, 405, 448, 460, 487, 581, 611, 622, 781, 809, 819, 851, 928, 962, 971, 992, 996, 1053, 1072, 1109, 1127, 1159, 1184, 1216, 1253, 1264, 1294, 1306, 1319, 1334, 1346, 1370, 1377, 1393, 1404, 1414, 1460, 1481, 1488, 1496, 1505, 1526, 1606, 2994, 3008, 3029, 3032, 3040, 3067, 3073, 3086, 3109, 3167, 3168, 3862
Zero-point energy: 5.316 eV
Entropy at 298.15 K (vibrations below 60 cm^-1 counted as 60): 417.9 J/(mol K)
Rotational constants (GHz): 2.189, 0.683, 0.628

23
O=[N+]([O-])N1CCC(CO)CC1
H 0.3620 0.7421 -1.6490
C -0.7190 -0.8545 -0.7084
H 1.9432 -1.5956 -0.5472
C 1.7011 -0.8676 -1.3293
H 1.7236 1.3808 0.2875
N -1.5096 0.6627 1.0669
H -2.1189 0.7837 -0.8778
C 0.5426 -0.0083 -0.8708
H -1.0069 -1.2999 -1.6626
O -0.8287 0.1961 3.1393
C -1.8745 -0.0155 -0.1776
C 0.8717 0.7181 0.4324
H -0.1304 1.9896 1.8886
H 3.5619 -0.5587 -1.8247
C -0.3243 1.5144 0.9345
H -0.6042 2.2849 0.2157
H -0.5313 -1.6763 -0.0113
H 1.1550 -0.0129 1.1961
N -1.4913 -0.1679 2.1805
O -2.1837 -1.1739 2.1399
O 2.8091 -0.0168 -1.5861
H -2.7658 -0.6065 -0.0044
H 1.4183 -1.4179 -2.2321

C=CCBCCCO, C6H13BO:

Harmonic vibrations (cm^-1): 31, 46, 84, 109, 148, 153, 237, 254, 286, 397, 450, 528, 549, 576, 632, 802, 826, 918, 927, 945, 952, 988, 1021, 1031, 1085, 1098, 1113, 1158, 1159, 1219, 1244, 1270, 1293, 1323, 1333, 1337, 1390, 1412, 1432, 1455, 1465, 1483, 1527, 1690, 2580, 2941, 2993, 2998, 3023, 3028, 3045, 3065, 3079, 3140, 3149, 3234, 3861
Zero-point energy: 4.929 eV
Entropy at 298.15 K (vibrations below 60 cm^-1 counted as 60): 423.6 J/(mol K)
Rotational constants (GHz): 6.282, 0.643, 0.617

21
C=CCBCCCO
C 0.3110 2.5081 -2.9783
C 0.6760 -0.4784 0.9807
O -0.8938 -2.2644 2.6941
H -1.3839 -3.2769 0.9506
H 0.5822 -0.2702 2.0547
H -0.7011 0.7147 -1.3122
C 0.3365 2.5610 -1.6469
H -1.4203 -0.8360 0.6014
H 0.7925 3.4189 -1.1643
C -0.5924 -2.6400 1.3551
H -0.1289 1.6665 -3.4978
H 1.7776 1.5861 0.6038
H -0.9540 1.9186 -0.0765
B 0.8455 0.9064 0.2821
H -0.9525 -3.0575 3.2277
C -0.1844 1.4905 -0.7430
H 0.3495 -3.1976 1.3173
H 0.7288 3.3015 -3.5805
H -0.3461 -1.6603 -0.5129
C -0.4727 -1.3752 0.5343
H 1.6305 -1.0159 0.9107

CC(=O)N[C@@]12CCC[C@@H]1[C@@H](C)[C@@]2(O)[C@@H](C)[C@H]1C[C@H]2CCS[C@@H]2N1, C18H30N2O2S:

Harmonic vibrations (cm^-1): 26, 36, 47, 53, 74, 81, 111, 113, 126, 149, 163, 189, 196, 200, 237, 243, 253, 262, 297, 299, 312, 326, 342, 350, 362, 374, 396, 432, 458, 475, 487, 490, 550, 570, 577, 596, 622, 638, 647, 662, 686, 712, 738, 751, 801, 814, 840, 840, 862, 889, 909, 916, 926, 931, 941, 951, 956, 970, 995, 999, 1004, 1011, 1022, 1026, 1044, 1048, 1058, 1060, 1080, 1093, 1099, 1108, 1121, 1129, 1143, 1148, 1154, 1168, 1177, 1191, 1197, 1205, 1219, 1237, 1258, 1264, 1276, 1283, 1286, 1296, 1300, 1302, 1310, 1315, 1324, 1335, 1346, 1351, 1358, 1362, 1366, 1384, 1389, 1405, 1410, 1412, 1418, 1446, 1470, 1476, 1479, 1492, 1492, 1495, 1498, 1506, 1507, 1508, 1511, 1515, 1520, 1547, 1730, 2999, 3019, 3029, 3031, 3043, 3048, 3050, 3051, 3055, 3064, 3067, 3073, 3081, 3083, 3091, 3104, 3112, 3116, 3121, 3122, 3123, 3126, 3133, 3138, 3139, 3146, 3146, 3479, 3552, 3631
Zero-point energy: 12.765 eV
Entropy at 298.15 K (vibrations below 60 cm^-1 counted as 60): 652.9 J/(mol K)
Rotational constants (GHz): 0.460, 0.138, 0.125

53
CC(=O)N[C@@]12CCC[C@@H]1[C@@H](C)[C@@]2(O)[C@@H](C)[C@H]1C[C@H]2CCS[C@@H]2N1
H -1.2582 -1.4930 -3.5956
C 0.9997 -1.1420 0.9401
C 0.1188 -0.0102 0.4025
H 1.4970 1.1478 2.3222
C -3.2121 -1.2525 -2.6857
H -2.2132 1.6839 0.2109
C -2.5082 -1.5666 1.5793
H 4.1616 1.6644 2.7030
C -2.7362 -0.6174 -1.3834
N -1.9468 -2.1737 0.5053
H 1.8372 -1.3332 0.2714
H -3.7976 -2.3765 3.0572
C -2.0279 -2.1119 -3.1370
H 3.3565 0.2997 0.8029
H 0.4336 -2.0646 1.0298
H -0.6576 0.2243 1.1323
H -1.7639 -3.1577 0.5920
H 3.9597 3.4196 2.7078
C 3.2581 1.2206 0.2235
H -2.1308 -3.5332 -1.5262
C -2.7527 -2.4648 2.7702
H -1.4115 0.6707 -2.5684
H 5.3640 3.7210 0.8008
H -4.0800 -1.8882 -2.4936
C 2.8530 2.3526 1.1455
O 0.4100 -0.8067 -1.8526
H -2.1490 -2.1046 3.6008
C 4.0363 2.5426 2.0666
C -1.4950 -2.6947 -1.8272
H 6.1639 2.3337 1.5465
H 0.8066 2.7042 1.8675
H 2.1788 1.8193 -1.3571
H -3.5375 -0.3455 -0.7024
H -2.5160 -3.5101 2.5832
C 0.9321 1.2773 0.1990
C 5.2348 2.6849 1.1065
H -1.4091 2.6247 -1.0666
C -1.6681 -1.5789 -0.7902
H 1.3951 -0.9048 1.9275
C -2.0955 1.8026 -0.8655
H -3.5059 -0.5058 -3.4248
H -0.4645 -3.0352 -1.8977
H 1.2165 -0.3040 -1.6432
H -3.0673 2.0952 -1.2672
C -1.6744 0.4975 -1.5226
N 2.1350 1.0554 -0.6894
C 1.4560 1.8979 1.5318
S 4.8820 1.6879 -0.4118
H -2.3107 -2.8855 -3.8493
H 0.3021 2.0050 -0.3025
O -2.7930 -0.3783 1.6160
H 2.7667 3.2461 0.5153
C -0.5724 -0.4391 -0.8972

CC(=O)N[C@@]12CCC[C@@H]1[C@@H](C)[C@@]2(O)[C@H](C)[C@@H]1C[C@H]2CCS[C@H]2N1, C18H30N2O2S:

Harmonic vibrations (cm^-1): 29, 34, 43, 62, 76, 82, 115, 128, 139, 157, 174, 182, 196, 214, 227, 246, 255, 269, 279, 302, 315, 338, 340, 353, 363, 378, 400, 432, 459, 473, 482, 514, 549, 575, 590, 605, 633, 656, 678, 686, 717, 732, 757, 776, 821, 839, 843, 848, 863, 886, 900, 913, 916, 924, 942, 956, 962, 973, 992, 997, 1007, 1013, 1017, 1032, 1036, 1044, 1058, 1059, 1060, 1067, 1089, 1096, 1111, 1125, 1132, 1156, 1162, 1173, 1179, 1191, 1195, 1207, 1212, 1234, 1252, 1258, 1265, 1276, 1290, 1298, 1303, 1308, 1311, 1322, 1327, 1329, 1337, 1341, 1351, 1352, 1372, 1385, 1389, 1392, 1406, 1412, 1419, 1441, 1472, 1479, 1482, 1489, 1492, 1493, 1494, 1501, 1502, 1503, 1509, 1511, 1518, 1541, 1725, 3025, 3028, 3034, 3039, 3042, 3046, 3051, 3053, 3056, 3061, 3062, 3063, 3066, 3072, 3085, 3095, 3096, 3109, 3116, 3118, 3122, 3127, 3138, 3142, 3143, 3144, 3148, 3467, 3484, 3633
Zero-point energy: 12.767 eV
Entropy at 298.15 K (vibrations below 60 cm^-1 counted as 60): 646.2 J/(mol K)
Rotational constants (GHz): 0.404, 0.180, 0.162

53
CC(=O)N[C@@]12CCC[C@@H]1[C@@H](C)[C@@]2(O)[C@H](C)[C@@H]1C[C@H]2CCS[C@H]2N1
N 1.3270 0.1179 -1.3839
O 0.0878 2.2717 -0.2445
H -0.9833 3.1433 1.6816
H -2.1411 -1.1567 1.4550
H 2.6151 -2.1145 0.7142
C -3.4147 2.2380 1.0711
C 2.1404 1.3982 1.3987
H 0.6088 1.7739 -0.9051
H 1.6182 -3.0455 -4.0286
H -0.3857 0.8223 3.5999
H -3.5610 3.1519 1.6482
H 1.8071 2.3032 1.8985
O -1.2734 -1.4538 -1.5430
H -1.2037 -3.8009 -0.2648
H 4.1333 -1.6643 -1.4908
C -0.2628 1.3269 0.7396
C -1.6736 -1.7349 -0.4209
H -3.8073 2.8065 -1.0132
C -2.0520 -3.1514 -0.0584
C 3.0591 -1.5300 -1.3540
H 0.7297 -0.1333 1.9660
H -1.1914 2.3217 4.0353
N -1.7820 -0.8260 0.5770
H 2.6345 1.7121 0.4792
H 0.4975 2.3466 3.5414
H 2.8753 0.9081 2.0354
H -2.6090 0.7332 2.4574
H -3.1771 0.4590 -1.0745
C 2.6793 -1.2228 0.0899
C 0.9649 0.4667 1.0818
C 2.4134 -2.5341 -3.4920
H 3.4255 -0.5609 0.5258
C -0.9494 2.0796 1.9231
S 2.2861 -0.7398 -3.8169
H -2.3505 -3.2680 0.9812
H 3.3750 -2.8890 -3.8596
C -2.3794 1.1584 -0.8160
H -1.7225 1.2500 -1.6753
H 2.6963 -3.6582 -1.6558
H 1.2462 -2.6463 -1.6973
H -2.8708 -3.4627 -0.7036
C -1.6628 0.6171 0.4286
H -2.2148 3.2662 -0.4082
H 0.5557 -1.2979 -0.0461
H 3.2852 0.5288 -2.0577
C -2.2911 1.3751 1.6311
H -4.3540 1.6799 1.0849
C 2.2992 -2.6963 -1.9828
C -0.4667 1.8811 3.3488
C -2.9822 2.4941 -0.3745
C 2.5596 -0.2836 -2.0862
C 1.3161 -0.5243 -0.0404
H 0.5258 -0.2364 -1.8995

BrC/N=C/C1CCC1, C6H10BrN:

Harmonic vibrations (cm^-1): 35, 59, 103, 158, 192, 319, 358, 415, 566, 654, 688, 778, 804, 907, 936, 941, 957, 961, 988, 1016, 1091, 1130, 1151, 1204, 1214, 1239, 1255, 1262, 1276, 1278, 1282, 1380, 1402, 1486, 1494, 1500, 1520, 1707, 2997, 3045, 3053, 3065, 3069, 3083, 3123, 3133, 3147, 3161
Zero-point energy: 4.127 eV
Entropy at 298.15 K (vibrations below 60 cm^-1 counted as 60): 397.9 J/(mol K)
Rotational constants (GHz): 3.675, 0.493, 0.473

18
BrC/N=C/C1CCC1
C -0.3485 3.0313 -0.0571
C -0.7010 0.7982 0.3373
H -1.1929 1.1021 1.2706
H -1.5907 -1.1145 0.1556
C -0.6006 -0.6596 0.0793
C 0.7266 -2.3063 -0.2930
H 0.0187 -1.9646 1.8408
C 0.1564 -1.1643 -1.1621
Br 1.3992 3.7427 0.4389
C 0.4042 -1.4606 0.9581
H 0.9232 -0.4462 -1.4437
H -0.6733 3.6380 -0.8942
H -0.9867 3.1855 0.8144
H -0.4316 -1.4255 -2.0378
H 1.7622 -2.5962 -0.4494
H 0.0954 -3.1925 -0.3381
N -0.2083 1.6621 -0.4561
H 1.2477 -0.8298 1.2366

BrC/N=C\C1CCC1, C6H10BrN:

Harmonic vibrations (cm^-1): 27, 45, 135, 156, 231, 330, 346, 478, 549, 671, 679, 776, 806, 899, 921, 942, 953, 965, 983, 1015, 1065, 1117, 1155, 1210, 1223, 1244, 1253, 1262, 1272, 1281, 1282, 1347, 1410, 1483, 1492, 1509, 1517, 1687, 3054, 3058, 3070, 3072, 3080, 3096, 3120, 3127, 3140, 3168
Zero-point energy: 4.135 eV
Entropy at 298.15 K (vibrations below 60 cm^-1 counted as 60): 392.5 J/(mol K)
Rotational constants (GHz): 2.975, 0.674, 0.580

18
BrC/N=C\C1CCC1
H 1.2835 -0.9117 -2.2723
H 1.8692 0.0306 -0.0223
H -1.2517 0.7718 -1.9127
H 0.5247 -0.9974 1.9554
H -1.2229 -0.9684 -2.2625
H 1.0930 0.7793 -2.7711
C -0.7029 -0.1579 -1.7578
H -0.1734 -1.3873 -0.0438
C -0.3624 -0.3348 -0.2629
H -2.1941 0.7348 0.3384
Br 1.2591 1.0851 3.0683
N -1.1866 0.2987 2.0129
C 0.8033 0.0358 -2.0335
H 0.8872 1.4614 -0.3682
C -1.3030 0.2559 0.7428
C -0.0235 -0.3094 2.5956
C 0.9855 0.3908 -0.5431
H -0.2851 -0.7774 3.5368